Computed enthalpies of isomers (isolated molecules, 298.15 K):

C9H8FNS2 (±2 kJ/mol)

| isomer | ΔH relative to the lowest isomer listed (kJ/mol) |
| --- | --- |
| N#CCSSCc1ccc(F)cc1 | 2.0 |
| N#Cc1ccc(CSSCF)cc1 | 0.0 |

C11H16O4S (±3 kJ/mol)

| isomer | ΔH relative to the lowest isomer listed (kJ/mol) |
| --- | --- |
| CCOc1c(C)ccc(S(C)(=O)=O)c1OC | 133.7 |
| CS(=O)(=O)COCOCCc1ccccc1 | 133.1 |
| CCOc1ccc(S(C)(=O)=O)cc1CCO | 89.3 |
| CC(C)(C)Cc1cccc(OS(=O)(=O)O)c1 | 5.6 |
| O=C(O)[C@]12CC[C@H]3OCCC[C@@]31[C@@H](O)CS2 | 0.0 |

C6H10O5 (±2 kJ/mol)

| isomer | ΔH relative to the lowest isomer listed (kJ/mol) |
| --- | --- |
| O=C(O)[C@H](O)C(=O)CCCO | 30.2 |
| CCCOC(=O)[C@H](O)C(=O)O | 0.0 |

C8H13F3OSi (±1 kJ/mol)

| isomer | ΔH relative to the lowest isomer listed (kJ/mol) |
| --- | --- |
| C[Si](C)(C)[C@H](C=O)/C=C\C(F)(F)F | 6.2 |
| C[Si](C)(C)[C@H](C=O)/C=C/C(F)(F)F | 0.0 |

C12H13ClO (±1 kJ/mol)

| isomer | ΔH relative to the lowest isomer listed (kJ/mol) |
| --- | --- |
| OC[C@H]1C[C@H]1/C=C\c1ccc(Cl)cc1 | 4.3 |
| OC[C@H]1C[C@@H]1/C=C/c1ccc(Cl)cc1 | 3.8 |
| OC[C@H]1C[C@@H]1/C=C\c1ccc(Cl)cc1 | 3.4 |
| OC[C@H]1C[C@H]1/C=C/c1ccc(Cl)cc1 | 0.0 |

C11H18N3OP (±3 kJ/mol)

| isomer | ΔH relative to the lowest isomer listed (kJ/mol) |
| --- | --- |
| CN[C@H]1[C@H](Oc2ccnnc2)C[C@@H]1P(C)C | 126.0 |
| CO[C@]1(C)C[C@@]1(Cc1ncncn1)P(C)C | 23.3 |
| C[C@H](CP(C)C)c1ccnc(N/C=N\O)c1 | 0.0 |